# House of single atoms of C and F, C8F8, computed

Start (Å):
F (-2.68, -0.08, 0.11); C (-1.47, 0.03, -0.03); F (-0.08, 0.07, 0.06); C (1.13, 0.06, -0.04); F (2.39, 0.07, -0.02); C (2.67, 0.95, -0.05); F (2.76, 2.23, 0.06); C (2.78, 3.45, -0.03); F (2.02, 4.47, 0.11); C (1.01, 5.31, 0.05); F (0.16, 6.29, 0.08); C (-0.78, 5.71, 0.03); F (-1.75, 4.71, 0.00); C (-2.47, 3.96, 0.09); F (-2.73, 2.63, 0.06); C (-2.71, 1.28, -0.04)

Relaxed: 2 C3F3 and C2F2
Energy released: 8463 kJ/mol, ±2%


# Pair of linked rings of single atoms of Br and K, K12Br12

Start (Å):
K (6.33, -0.03, 0.05); K (5.23, 3.12, -0.04); K (2.89, 5.27, -0.00); K (0.07, 5.95, 0.03); K (-3.18, 5.46, -0.10); K (-5.24, 2.89, -0.00); K (-5.98, -0.02, 0.04); K (-5.32, -3.02, 0.03); K (-3.16, -5.39, 0.04); K (0.05, -5.99, -0.01); K (3.00, -5.15, 0.06); K (5.26, -3.07, -0.05); Br (12.62, -0.09, 0.01); Br (11.62, -0.04, 3.13); Br (9.33, -0.01, 5.15); Br (6.45, -0.05, 6.17); Br (3.31, -0.05, 5.45); Br (1.06, -0.11, 3.07); Br (0.36, -0.01, 0.10); Br (0.98, 0.02, -3.03); Br (3.24, 0.05, -5.50); Br (6.44, -0.08, -6.08); Br (9.35, 0.02, -5.11); Br (11.63, -0.05, -3.15)

Relaxed: K12Br12
Energy released: 46.0 eV, ±2%

Relaxed positions (Å):
K 10.10 2.97 -0.33
K 6.74 3.21 0.99
K 6.12 -1.32 2.16
K 1.78 0.90 0.66
K 4.30 2.27 -2.54
K 1.82 5.67 0.02
K -1.52 3.04 -0.35
K -0.73 -1.39 -2.53
K -1.21 -5.54 -3.00
K -0.28 -2.62 1.79
K 3.37 -2.49 -0.89
K 7.52 -0.42 -1.33
Br 8.98 5.25 1.23
Br 8.68 0.59 1.39
Br 6.35 -3.14 -0.39
Br 2.77 -1.81 2.25
Br 0.98 -1.09 4.44
Br -0.58 -0.59 6.12
Br -1.28 0.00 0.34
Br -2.50 -3.22 -4.26
Br 0.47 -4.01 -0.92
Br 2.10 -0.02 -2.51
Br 4.85 0.80 0.18
Br 7.49 2.57 -2.27


# Spider of single atoms of Al, Cl and H, Al13H13Cl12

Start (Å):
H 1.15 1.51 0.11
Al -0.34 1.79 0.00
Cl -1.61 0.73 0.05
H -1.51 -0.78 0.05
Al -0.43 -1.75 -0.12
Cl 1.05 -1.50 -0.05
H 3.32 1.26 0.90
Al 4.61 1.86 1.49
Cl 5.63 2.41 0.07
H 6.64 2.75 -1.17
Al 1.30 3.08 0.79
Cl 1.89 4.73 1.41
H 2.28 5.73 0.05
Al 2.75 6.80 -1.22
Cl -1.33 3.21 0.81
H -1.89 4.64 1.43
Al -2.32 5.61 -0.01
Cl -2.82 6.73 -1.15
H -3.23 1.23 0.75
Al -4.62 1.94 1.41
Cl -5.67 2.32 0.08
H -6.75 2.76 -1.27
Al -3.19 -1.37 0.83
Cl -4.56 -1.91 1.52
H -5.60 -2.47 0.08
Al -6.69 -2.85 -1.27
Cl -1.27 -3.39 0.76
H -2.00 -4.58 1.33
Al -2.28 -5.65 0.07
Cl -2.71 -6.73 -1.29
H 1.39 -3.22 0.78
Al 2.09 -4.62 1.34
Cl 2.34 -5.53 0.10
H 2.78 -6.66 -1.12
Al 3.27 -1.20 0.72
Cl 4.62 -1.89 1.58
H 5.66 -2.26 0.05
Al 6.66 -2.75 -1.32

Relaxed: Al7H7Cl8 and 2 Al3H3Cl2
Energy released: 1772 kcal/mol, ±2%

Heated to 2200 K, 1.5 ps at each temperature: Al2H2Cl3, Al2H3, AlCl3, AlH2Cl, 2 AlHCl and 6 other small pieces


# Spider of single atoms of O, O39

Start (Å):
O 1.44 -0.00 0.05
O 0.79 1.17 -0.08
O -0.43 1.26 0.11
O -1.20 0.54 -0.03
O -1.12 -0.55 0.03
O -0.32 -1.29 -0.05
O 0.82 -1.12 -0.01
O 2.41 1.02 0.68
O 3.37 1.49 1.14
O 4.09 1.75 0.07
O 5.08 2.09 -0.81
O 0.91 2.40 0.70
O 1.47 3.44 1.12
O 1.69 4.25 0.04
O 1.99 4.99 -0.91
O -0.98 2.28 0.57
O -1.35 3.43 1.01
O -1.86 4.05 0.14
O -2.15 5.19 -0.88
O -2.36 0.99 0.61
O -3.46 1.38 1.00
O -4.31 1.64 0.02
O -5.05 2.09 -0.89
O -2.29 -1.01 0.61
O -3.39 -1.43 1.02
O -4.25 -1.69 0.17
O -4.93 -2.13 -0.89
O -1.04 -2.35 0.61
O -1.42 -3.36 1.05
O -1.77 -4.13 0.09
O -1.96 -5.02 -0.95
O 1.03 -2.35 0.64
O 1.39 -3.33 1.05
O 1.84 -4.27 0.05
O 2.15 -5.00 -0.75
O 2.42 -0.95 0.58
O 3.40 -1.37 1.18
O 4.34 -1.69 0.03
O 4.94 -2.03 -0.87

Relaxed: O3 and 18 O2
Energy released: 2948 kcal/mol, ±2%

Heated to 2200 K, 1.5 ps at each temperature: 19 O2 and O


# Stick-man of single atoms of O and P, P10O9

Start (Å):
P 1.69 -0.01 -0.22
P 1.00 1.67 0.09
P -0.87 1.70 -0.04
P -2.00 -0.14 -0.01
P -0.97 -1.58 -0.04
P 0.93 -1.62 -0.00
O -0.01 -3.65 0.07
O 0.03 -5.54 -0.06
O 0.06 -7.30 -0.01
P -4.32 -1.51 -0.09
P -2.77 -2.31 0.11
P 2.50 -3.32 -0.01
P 4.39 -3.20 0.01
O -3.09 -12.31 0.01
O -2.17 -10.85 -0.07
O -1.31 -9.50 -0.13
O 1.21 -9.45 0.04
O 2.19 -10.95 -0.06
O 3.20 -12.21 0.00

Relaxed: P8O, P2O, 3 O2 and O
Energy released: 28.5 eV, ±2%

Relaxed positions (Å):
P 1.17 -0.84 0.21
P 0.20 0.80 -0.60
P -1.82 1.11 0.01
P -1.96 -0.90 0.51
P -1.25 -2.74 -0.36
P -0.20 -2.01 1.46
O -0.58 -3.25 -1.57
O -1.21 -6.77 0.14
O -0.75 -7.08 1.22
P -3.69 -2.00 1.34
P -3.01 -3.75 0.54
P 1.67 -4.97 -0.81
P 2.73 -3.92 0.49
O -0.87 -13.07 -0.25
O 0.53 -10.51 -0.41
O -0.12 -9.55 -0.73
O 2.88 -5.63 0.24
O 2.79 -8.25 -1.43
O 3.21 -8.72 -0.40

Heated to 2200 K, 1.5 ps at each temperature: P4O2, P2O, 2 P2 and 3 O2


# Table of single atoms of Al and O, Al18O4

Start (Å):
Al (-4.08, -2.68, -0.02); Al (-2.05, -2.69, 0.13); Al (-0.23, -2.66, -0.13); Al (1.67, -2.70, -0.00); Al (3.62, -2.68, -0.06); Al (3.98, -1.02, -0.09); Al (3.99, 0.78, -0.07); Al (3.85, 2.65, -0.04); Al (2.10, 2.77, 0.01); Al (0.25, 2.64, -0.09); Al (-1.66, 2.64, -0.01); Al (-3.59, 2.69, -0.05); Al (-3.96, 1.15, -0.01); Al (-3.97, -0.71, -0.03); O (-3.95, -2.65, -1.97); O (-4.02, -2.64, -4.03); Al (-4.05, 2.65, -1.99); Al (-4.04, 2.68, -3.94); O (3.85, -2.52, -2.00); O (4.01, -2.69, -3.98); Al (3.89, 2.63, -2.04); Al (3.90, 2.60, -3.99)

Relaxed: Al18O4
Energy released: 1938 kcal/mol, ±2%